Bonds broken and formed (computed, gas phase, 298.15 K, bond dissociation enthalpies in kcal/mol, ±0.4 kcal/mol)

CC(=O)COCCl + hydrogen, [H][H] -> chloromethane, CCl + CC(=O)CO: ΔH -17.8 kcal/mol
  broken: C-O in CC(=O)COCCl 85.0, H-H in hydrogen, [H][H] 104.1
  formed: C-H in chloromethane, CCl 99.1, O-H in CC(=O)CO 107.8